Electron affinities of radicals, calculated (isolated molecules, 298.15 K, from a machine-learned potential, ±2 kJ/mol)

radical: anion | electron affinity (kJ/mol)
- CC(C)C(C)CCC[NH]: CC(C)C(C)CCC[NH-] | 73.2